Cube of single atoms of C, Cl and Mg, C7Cl6Mg6, computed

Start (Å):
C 0.01 -0.13 0.06
Cl 2.25 0.04 -0.09
Mg 4.57 0.06 0.07
C 4.81 2.12 0.02
Cl 4.74 4.24 0.10
Mg 2.94 4.78 0.01
C 0.84 4.72 -0.17
Cl -0.05 3.30 -0.01
Mg -0.08 0.06 3.54
C 3.27 -0.02 4.84
Cl 4.80 0.74 4.83
Mg 4.83 2.98 4.77
C 4.32 4.76 4.80
Cl 2.01 4.80 4.83
Mg 0.12 4.47 4.75
C -0.02 2.28 4.78
Cl 4.69 0.06 2.40
Mg 4.75 4.80 2.31
C -0.07 4.83 2.43

Relaxed: C7Cl6Mg6
Energy released: 40.2 eV, ±2%

Relaxed positions (Å):
C 1.17 -2.21 4.59
Cl 0.08 -1.97 3.26
Mg 1.02 0.11 2.03
C 4.33 4.36 1.96
Cl 4.50 7.63 0.96
Mg 3.23 5.77 0.72
C 1.15 4.18 -0.93
Cl 0.39 3.90 -2.35
Mg 2.61 -0.75 4.83
C 1.77 1.09 4.10
Cl 4.72 0.18 5.28
Mg 3.98 1.35 3.33
C 4.39 3.21 2.45
Cl 1.99 6.13 2.94
Mg 2.04 3.82 2.26
C 1.58 2.06 3.33
Cl 3.42 -0.70 2.18
Mg 4.65 6.32 3.18
C 1.70 4.38 0.15

* * *

Ladder of single atoms of Br and K, K8Br8

Start (Å):
Br (-0.03, 2.97, -0.04); Br (0.04, 6.46, -0.01); Br (0.06, 9.46, 0.04); Br (0.10, 12.84, -0.07); K (0.06, 16.02, 0.05); K (-0.07, 19.07, -0.03); Br (6.66, 0.06, 0.07); K (6.66, 3.21, 0.06); K (6.63, 6.39, 0.05); K (6.61, 9.55, 0.05); Br (6.69, 12.75, -0.06); K (6.74, 16.03, 0.02); Br (6.59, 19.03, 0.05); Br (3.32, 3.62, -0.08); K (3.47, 10.04, 0.05); K (3.24, 16.30, 0.05)

Relaxed: K8Br8
Energy released: 19.4 eV, ±2%

Relaxed positions (Å):
Br 6.70 6.09 -0.13
Br 1.38 8.69 0.46
Br -1.56 13.80 0.18
Br -1.76 18.32 -0.00
K -3.67 15.93 0.25
K 0.47 20.36 0.01
Br 11.15 -4.93 -0.06
K 10.41 -2.12 -0.05
K 8.39 3.58 -0.22
K 3.85 6.98 0.25
Br 2.89 13.96 -0.17
K 4.89 16.19 -0.15
Br 2.81 18.44 -0.12
Br 9.47 0.81 -0.07
K 0.77 11.63 0.18
K 0.59 16.06 -0.15

Heated to 2200 K, 1.5 ps at each temperature: K5Br5, K2Br2 and KBr

* * *

Pair of linked rings of single atoms of H and Li, H12Li12

Start (Å):
H (3.27, -0.03, -0.00); Li (2.52, 1.48, 0.10); H (1.41, 2.45, 0.01); Li (-0.09, 2.98, 0.04); H (-1.51, 2.55, 0.00); Li (-2.62, 1.37, -0.02); H (-2.94, -0.01, -0.02); Li (-2.47, -1.56, 0.05); H (-1.52, -2.73, -0.03); Li (-0.01, -2.97, 0.00); H (1.46, -2.55, 0.03); Li (2.57, -1.49, 0.04); H (6.22, -0.08, -0.06); Li (5.65, -0.04, 1.52); H (4.56, -0.02, 2.55); Li (3.16, 0.13, 2.94); H (1.48, 0.08, 2.71); Li (0.47, -0.06, 1.46); H (0.16, 0.04, -0.05); Li (0.46, 0.01, -1.47); H (1.45, 0.01, -2.67); Li (2.97, -0.08, -2.96); H (4.60, -0.04, -2.47); Li (5.67, -0.00, -1.48)

Relaxed: H12Li12
Energy released: 367 kJ/mol, ±2%

Relaxed positions (Å):
H 3.25 -0.05 0.03
Li 2.25 1.34 0.65
H 1.58 1.95 -0.92
Li 0.27 2.88 -1.54
H -1.02 1.80 -1.86
Li -2.17 0.96 -0.72
H -3.37 0.00 0.09
Li -2.18 -1.01 0.84
H -1.02 -1.84 1.98
Li 0.27 -2.94 1.69
H 1.57 -2.03 1.01
Li 2.21 -1.42 -0.58
H 6.47 -0.00 -0.15
Li 5.50 -0.65 1.10
H 4.48 -1.27 2.34
Li 2.88 -0.83 1.89
H 1.59 0.53 2.07
Li 0.24 -0.46 1.50
H -0.69 -0.05 0.03
Li 0.24 0.40 -1.43
H 1.58 -0.61 -2.01
Li 2.89 0.74 -1.83
H 4.41 1.27 -2.45
Li 5.69 0.72 -1.47

Heated to 2200 K, 1.5 ps at each temperature: H6Li8, H4Li3, HLi and H

* * *

Tree of single atoms of Al and O, Al6O6

Start (Å):
O 0.05 -0.17 0.02
Al -0.04 1.80 -0.02
O 0.04 3.63 -0.05
Al -0.06 5.42 -0.02
O -0.04 7.27 0.01
Al -0.01 9.08 -0.09
O -3.81 3.92 -0.05
Al -1.88 3.15 -0.02
O 2.02 3.28 -0.02
Al 3.96 3.87 -0.10
O -2.52 7.16 -0.01
Al 2.59 7.07 -0.09

Relaxed: Al6O6
Energy released: 26.8 eV, ±2%